## Conformers (calculated, gas phase, atoms numbered as in the SMILES, hydrogens last, machine-learned potential, ±0.004 eV)

### C=C/C=C(\OC(C)=O)C(=O)C1CC1

{"conformer": "1", "shape": "C1-C2-C3-C4 179°; C3-C4-O5-C6 125°; C4-O5-C6-C7 166°; C3-C4-C9-O10 162°; C4-C9-C11-C12 -151°", "delta_e_ev": 0.000}
{"conformer": "2", "shape": "C1-C2-C3-C4 -180°; C3-C4-O5-C6 -117°; C4-O5-C6-C7 -178°; C3-C4-C9-O10 14°; C4-C9-C11-C12 154°", "delta_e_ev": 0.037}
{"conformer": "3", "shape": "C1-C2-C3-C4 -178°; C3-C4-O5-C6 103°; C4-O5-C6-C7 -6°; C3-C4-C9-O10 -12°; C4-C9-C11-C12 -156°", "delta_e_ev": 0.174}

### C=C/C=C(/OC(C)=O)C(=O)CO

{"conformer": "1", "shape": "C1-C2-C3-C4 -179°; C3-C4-O5-C6 -97°; C4-O5-C6-C7 -178°; C3-C4-C9-O10 3°; C4-C9-C11-O12 177°; hydrogen bond O12-H···O10 2.00 Å", "delta_e_ev": 0.000}
{"conformer": "2", "shape": "C1-C2-C3-C4 -179°; C3-C4-O5-C6 115°; C4-O5-C6-C7 168°; C3-C4-C9-O10 174°; C4-C9-C11-O12 -178°; hydrogen bond O12-H···O10 1.98 Å", "delta_e_ev": 0.057}
{"conformer": "3", "shape": "C1-C2-C3-C4 178°; C3-C4-O5-C6 136°; C4-O5-C6-C7 173°; C3-C4-C9-O10 130°; C4-C9-C11-O12 171°; hydrogen bond O12-H···O10 2.07 Å", "delta_e_ev": 0.089}
{"conformer": "4", "shape": "C1-C2-C3-C4 -177°; C3-C4-O5-C6 130°; C4-O5-C6-C7 176°; C3-C4-C9-O10 128°; C4-C9-C11-O12 -20°; hydrogen bond O12-H···O8 2.25 Å", "delta_e_ev": 0.115}

### C=C/C=C(\OC(C)=O)C(=O)CO

{"conformer": "1", "shape": "C1-C2-C3-C4 -180°; C3-C4-O5-C6 118°; C4-O5-C6-C7 169°; C3-C4-C9-O10 172°; C4-C9-C11-O12 178°; hydrogen bond O12-H···O10 2.00 Å", "delta_e_ev": 0.000}
{"conformer": "2", "shape": "C1-C2-C3-C4 178°; C3-C4-O5-C6 -97°; C4-O5-C6-C7 -180°; C3-C4-C9-O10 1°; C4-C9-C11-O12 178°; hydrogen bond O12-H···O10 2.01 Å", "delta_e_ev": 0.032}
{"conformer": "3", "shape": "C1-C2-C3-C4 17°; C3-C4-O5-C6 118°; C4-O5-C6-C7 168°; C3-C4-C9-O10 173°; C4-C9-C11-O12 179°; hydrogen bond O12-H···O10 2.00 Å", "delta_e_ev": 0.136}
{"conformer": "4", "shape": "C1-C2-C3-C4 -180°; C3-C4-O5-C6 123°; C4-O5-C6-C7 170°; C3-C4-C9-O10 160°; C4-C9-C11-O12 -42°", "delta_e_ev": 0.139}

### C=C/C=C(/OC(C)=O)C(=O)S

{"conformer": "1", "shape": "C1-C2-C3-C4 180°; C3-C4-O5-C6 -98°; C4-O5-C6-C7 -175°; C3-C4-C9-O10 9°; C4-C9-S11-H19 -178°", "delta_e_ev": 0.000}
{"conformer": "2", "shape": "C1-C2-C3-C4 -180°; C3-C4-O5-C6 -116°; C4-O5-C6-C7 -178°; C3-C4-C9-O10 29°; C4-C9-S11-H19 4°", "delta_e_ev": 0.083}
{"conformer": "3", "shape": "C1-C2-C3-C4 -177°; C3-C4-O5-C6 -129°; C4-O5-C6-C7 -171°; C3-C4-C9-O10 -145°; C4-C9-S11-H19 -179°", "delta_e_ev": 0.103}
{"conformer": "4", "shape": "C1-C2-C3-C4 179°; C3-C4-O5-C6 81°; C4-O5-C6-C7 -176°; C3-C4-C9-O10 39°; C4-C9-S11-H19 15°", "delta_e_ev": 0.151}

### C=C/C=C(\OC(C)=O)C(=O)S

{"conformer": "1", "shape": "C1-C2-C3-C4 -178°; C3-C4-O5-C6 90°; C4-O5-C6-C7 175°; C3-C4-C9-O10 -3°; C4-C9-S11-H19 177°", "delta_e_ev": 0.000}
{"conformer": "2", "shape": "C1-C2-C3-C4 179°; C3-C4-O5-C6 123°; C4-O5-C6-C7 167°; C3-C4-C9-O10 165°; C4-C9-S11-H19 176°", "delta_e_ev": 0.002}
{"conformer": "3", "shape": "C1-C2-C3-C4 178°; C3-C4-O5-C6 130°; C4-O5-C6-C7 170°; C3-C4-C9-O10 148°; C4-C9-S11-H19 -17°", "delta_e_ev": 0.089}
{"conformer": "4", "shape": "C1-C2-C3-C4 180°; C3-C4-O5-C6 -107°; C4-O5-C6-C7 -178°; C3-C4-C9-O10 18°; C4-C9-S11-H19 5°", "delta_e_ev": 0.090}
{"conformer": "5", "shape": "C1-C2-C3-C4 -177°; C3-C4-O5-C6 91°; C4-O5-C6-C7 1°; C3-C4-C9-O10 -5°; C4-C9-S11-H19 178°", "delta_e_ev": 0.149}

### C=C/C=C(/OC(C)=O)C(C)=O

{"conformer": "1", "shape": "C1-C2-C3-C4 -180°; C3-C4-O5-C6 112°; C4-O5-C6-C7 179°; C3-C4-C9-C10 165°", "delta_e_ev": 0.000}
{"conformer": "2", "shape": "C1-C2-C3-C4 179°; C3-C4-O5-C6 123°; C4-O5-C6-C7 168°; C3-C4-C9-C10 -19°", "delta_e_ev": 0.054}
{"conformer": "3", "shape": "C1-C2-C3-C4 40°; C3-C4-O5-C6 -135°; C4-O5-C6-C7 -171°; C3-C4-C9-C10 53°", "delta_e_ev": 0.157}
{"conformer": "4", "shape": "C1-C2-C3-C4 179°; C3-C4-O5-C6 102°; C4-O5-C6-C7 -7°; C3-C4-C9-C10 162°", "delta_e_ev": 0.190}
{"conformer": "5", "shape": "C1-C2-C3-C4 63°; C3-C4-O5-C6 113°; C4-O5-C6-C7 167°; C3-C4-C9-C10 2°", "delta_e_ev": 0.244}